Enthalpies of isomers (computed, isolated molecules, 298.15 K)

C11H21P (±0.9 kJ/mol)

isomer: enthalpy above the lowest of these (kJ/mol)
CP(C)[C@H]1CC[C@@H]2CCCC[C@H]21: 5
CP(C)[C@H]1CC[C@H]2CCCC[C@H]21: 3
CP(C)[C@H]1CC[C@@H]2CCCC[C@@H]21: 1
CP(C)[C@H]1CC[C@H]2CCCC[C@@H]21: 0

C2H6BNO2 (±0.7 kJ/mol)

C/N=C\B(O)O: 35
C/N=C/B(O)O: 0

C6H3F3O2 (±2 kJ/mol)

C#CCC(=O)C(=O)C(F)(F)F: 166
C#CC(=O)CC(=O)C(F)(F)F: 151
O=c1ccoc(C(F)(F)F)c1: 0

C8H12 (±1.5 kJ/mol)

C=C[C@H]1C[C@@H]1C1CC1: 54
C=C/C=C/C1CCC1: 0

C7H13NO5 (±2 kJ/mol)

COC(CCC(C)=O)(OC)[N+](=O)[O-]: 438
COC(=O)CC(OC)(OC)C(N)=O: 123
CC(=O)N[C@H](O)[C@H](O)COC(C)=O: 29
CC(=O)NC[C@H](O)[C@@H](O)OC(C)=O: 14
CC(=O)NC[C@H](O)[C@@H](O)CC(=O)O: 0

C10H16N2O3 (±1 kJ/mol)

C=C[C@H](NC(C)=O)OC/C=C/NC(C)=O: 12
C=C[C@H](NC(C)=O)OC/C=C\NC(C)=O: 0